Bonds broken and formed (calculated, isolated molecules, 298.15 K, bond dissociation enthalpies in kJ/mol, ±2 kJ/mol)

C#CCCCCO + CCl → CO + C#CCCCCCl
Broken: O-C in C#CCCCCO 395.0, C-Cl in CCl 349.7
Formed: O-C in CO 384.1, C-Cl in C#CCCCCCl 357.3
ΔH = 744.7 - 741.4 = 3.3 kJ/mol

C#CCCCCS(C)(=O)=O + S → C#CCCS + CCS(C)(=O)=O
Broken: C-C in C#CCCCCS(C)(=O)=O 376.9, S-H in S 380.5
Formed: C-S in C#CCCS 316.6, C-H in CCS(C)(=O)=O 422.7
ΔH = 757.4 - 739.3 = 18.1 kJ/mol

C#CCCCS(C)(=O)=O + C → C#CCCC + CS(C)(=O)=O
Broken: C-C in C#CCCCS(C)(=O)=O 392.0, C-H in C 438.0
Formed: C-C in C#CCCC 379.0, C-H in CS(C)(=O)=O 437.7
ΔH = 830.0 - 816.7 = 13.3 kJ/mol

C=C(C)CCC + O → C=C(C)CO + CC
Broken: C-C in C=C(C)CCC 315.5, O-H in O 496.4
Formed: C-O in C=C(C)CO 338.0, C-H in CC 422.8
ΔH = 811.9 - 760.8 = 51.1 kJ/mol